Computed vibrations (isolated molecules, harmonic)

C/C=C(\NN)[C@H]1CN1, C5H11N3

Frequencies (harmonic, cm-1): 83, 98, 121, 165, 202, 268, 292, 340, 381, 497, 535, 671, 756, 770, 816, 862, 908, 926, 958, 983, 1029, 1051, 1098, 1132, 1136, 1178, 1201, 1256, 1271, 1289, 1341, 1365, 1418, 1463, 1476, 1504, 1506, 1518, 1698, 1717, 3023, 3079, 3115, 3135, 3141, 3188, 3233, 3473, 3508, 3564, 3582
Zero-point energy: 4.545 eV
Entropy at 298.15 K (vibrations below 60 cm^-1 counted as 60): 387.0 J/(mol K)
Rotational constants (GHz): 2.649, 1.710, 1.128

C/C=C(/NN)N(CF)c1nnn[nH]1, C5H10FN7

Frequencies (harmonic, cm-1): 50, 69, 80, 102, 117, 161, 197, 209, 237, 264, 301, 322, 333, 425, 470, 533, 558, 602, 658, 725, 732, 750, 795, 839, 898, 936, 997, 1006, 1010, 1042, 1061, 1075, 1109, 1113, 1186, 1201, 1205, 1258, 1292, 1327, 1344, 1375, 1397, 1420, 1439, 1476, 1497, 1499, 1503, 1512, 1630, 1696, 1732, 3034, 3096, 3119, 3127, 3168, 3193, 3476, 3558, 3567, 3632
Zero-point energy: 4.943 eV
Entropy at 298.15 K (vibrations below 60 cm^-1 counted as 60): 468.2 J/(mol K)
Rotational constants (GHz): 1.100, 0.612, 0.588

C/C=C(/O[C@]12CSCC[C@]1(N)CCCCN2)c1cn[nH]n1, C14H23N5OS

Frequencies (harmonic, cm-1): 32, 53, 73, 77, 99, 114, 125, 138, 153, 165, 216, 228, 232, 251, 267, 287, 289, 303, 311, 343, 353, 366, 391, 422, 442, 485, 504, 530, 544, 560, 582, 602, 624, 666, 694, 709, 721, 732, 758, 769, 788, 817, 826, 845, 867, 880, 888, 930, 948, 954, 962, 977, 988, 1002, 1004, 1023, 1056, 1061, 1065, 1086, 1121, 1130, 1136, 1145, 1146, 1170, 1179, 1203, 1210, 1226, 1229, 1230, 1242, 1261, 1272, 1296, 1303, 1308, 1317, 1335, 1371, 1376, 1380, 1381, 1394, 1395, 1407, 1415, 1422, 1458, 1467, 1473, 1485, 1488, 1490, 1490, 1501, 1507, 1511, 1535, 1560, 1635, 1726, 3010, 3024, 3029, 3032, 3034, 3043, 3062, 3063, 3083, 3088, 3089, 3091, 3094, 3098, 3120, 3132, 3143, 3159, 3286, 3489, 3541, 3579, 3677
Zero-point energy: 10.258 eV
Entropy at 298.15 K (vibrations below 60 cm^-1 counted as 60): 596.0 J/(mol K)
Rotational constants (GHz): 0.419, 0.269, 0.206

C/C=C(\Oc1cccc(O)c1C#N)C1CCOCC1, C15H17NO3

Frequencies (harmonic, cm-1): 17, 26, 38, 77, 98, 108, 125, 139, 153, 197, 210, 236, 252, 264, 303, 325, 355, 408, 423, 433, 460, 462, 476, 494, 520, 552, 563, 600, 612, 623, 696, 739, 760, 796, 802, 827, 832, 854, 864, 880, 914, 935, 983, 990, 1004, 1027, 1045, 1065, 1076, 1086, 1125, 1134, 1150, 1175, 1179, 1197, 1201, 1212, 1248, 1271, 1291, 1300, 1307, 1327, 1335, 1349, 1358, 1367, 1375, 1388, 1410, 1422, 1425, 1479, 1492, 1494, 1499, 1502, 1508, 1512, 1521, 1635, 1666, 1746, 2268, 2974, 2977, 2983, 3034, 3040, 3043, 3086, 3099, 3099, 3109, 3113, 3143, 3190, 3195, 3218, 3224, 3766
Zero-point energy: 8.052 eV
Entropy at 298.15 K (vibrations below 60 cm^-1 counted as 60): 562.8 J/(mol K)
Rotational constants (GHz): 0.565, 0.226, 0.212